Calculated electron affinities of radicals (gas phase, 298.15 K, ±2 kJ/mol)

| radical | anion | electron affinity (kJ/mol) |
| --- | --- | --- |
| [NH]C(=O)C1C=C(c2ccco2)C1 | [NH-]C(=O)C1C=C(c2ccco2)C1 | 287.3 |
| NC(=O)[C]1C=C(c2ccco2)C1 | NC(=O)[C-]1C=C(c2ccco2)C1 | 148.0 |
| [O]C=Cc1ccc(C(F)(F)F)cc1 | [O-]C=Cc1ccc(C(F)(F)F)cc1 | 250.2 |